Conformers, calculated (gas phase, atoms numbered as in the SMILES, hydrogens last, from a machine-learned potential, ±0.004 eV)

**CO[C@H]1[C@H](C#CN(O)c2nnno2)CNC[C@@]1(Cl)C(F)(F)F**

conformer,shape,energy above the lowest (eV)
1,C1-O2-C3-C4 93°; C6-N7-O8-H28 123°; C6-N7-C9-N10 166°; C16-C17-C19-F20 -71°; O2 on C3 axial; C5 on C4 axial; Cl18 on C17 axial; C19 on C17 equatorial,0.000
2,C1-O2-C3-C4 94°; C6-N7-O8-H28 -120°; C6-N7-C9-N10 -165°; C16-C17-C19-F20 48°; O2 on C3 axial; C5 on C4 axial; Cl18 on C17 axial; C19 on C17 equatorial,0.005
3,C1-O2-C3-C4 93°; C6-N7-O8-H28 -119°; C6-N7-C9-N10 -166°; C16-C17-C19-F20 49°; O2 on C3 axial; C5 on C4 axial; Cl18 on C17 axial; C19 on C17 equatorial,0.014
4,C1-O2-C3-C4 119°; C6-N7-O8-H28 -122°; C6-N7-C9-N10 -165°; C16-C17-C19-F20 77°; O2 on C3 equatorial; C5 on C4 equatorial; Cl18 on C17 equatorial; C19 on C17 axial,0.101
5,C1-O2-C3-C4 92°; C6-N7-O8-H28 122°; C6-N7-C9-N10 167°; C16-C17-C19-F20 169°; O2 on C3 axial; C5 on C4 axial; Cl18 on C17 axial; C19 on C17 equatorial,0.114

**CO[C@H]1[C@@H](C#CN(O)c2nnno2)CNC[C@]1(Cl)C(F)(F)F**

conformer,shape,energy above the lowest (eV)
1,C1-O2-C3-C4 121°; C6-N7-O8-H28 108°; C6-N7-C9-N10 -18°; C16-C17-C19-F20 -58°; O2 on C3 axial; C5 on C4 equatorial; Cl18 on C17 equatorial; C19 on C17 axial,0.000
2,C1-O2-C3-C4 122°; C6-N7-O8-H28 -118°; C6-N7-C9-N10 -166°; C16-C17-C19-F20 -178°; O2 on C3 axial; C5 on C4 equatorial; Cl18 on C17 equatorial; C19 on C17 axial,0.008
3,C1-O2-C3-C4 69°; C6-N7-O8-H28 109°; C6-N7-C9-N10 -15°; C16-C17-C19-F20 -68°; O2 on C3 equatorial; C5 on C4 axial; Cl18 on C17 axial; C19 on C17 equatorial,0.015
4,C1-O2-C3-C4 120°; C6-N7-O8-H28 -119°; C6-N7-C9-N10 -166°; C16-C17-C19-F20 -58°; O2 on C3 axial; C5 on C4 equatorial; Cl18 on C17 equatorial; C19 on C17 axial,0.030
5,C1-O2-C3-C4 66°; C6-N7-O8-H28 -111°; C6-N7-C9-N10 17°; C16-C17-C19-F20 -68°; O2 on C3 equatorial; C5 on C4 axial; Cl18 on C17 axial; C19 on C17 equatorial,0.032

**CO[C@H]1[C@@H](C#CN(O)c2nnno2)CNC[C@@]1(Cl)C(F)(F)F**

conformer,shape,energy above the lowest (eV)
1,C1-O2-C3-C4 119°; C6-N7-O8-H28 108°; C6-N7-C9-N10 -14°; C16-C17-C19-F20 -66°; O2 on C3 axial; C5 on C4 equatorial; Cl18 on C17 axial; C19 on C17 equatorial,0.000
2,C1-O2-C3-C4 119°; C6-N7-O8-H28 119°; C6-N7-C9-N10 165°; C16-C17-C19-F20 -66°; O2 on C3 axial; C5 on C4 equatorial; Cl18 on C17 axial; C19 on C17 equatorial,0.004
3,C1-O2-C3-C4 121°; C6-N7-O8-H28 -110°; C6-N7-C9-N10 16°; C16-C17-C19-F20 174°; O2 on C3 axial; C5 on C4 equatorial; Cl18 on C17 axial; C19 on C17 equatorial,0.020
4,C1-O2-C3-C4 121°; C6-N7-O8-H28 -107°; C6-N7-C9-N10 15°; C16-C17-C19-F20 -66°; O2 on C3 axial; C5 on C4 equatorial; Cl18 on C17 axial; C19 on C17 equatorial,0.049
5,C1-O2-C3-C4 119°; C6-N7-O8-H28 119°; C6-N7-C9-N10 165°; C16-C17-C19-F20 174°; O2 on C3 axial; C5 on C4 equatorial; Cl18 on C17 axial; C19 on C17 equatorial,0.089

**O=[N+]([O-])c1ccc(CF)[nH]1**

conformer,shape,energy above the lowest (eV)
1,O1-N2-C4-C5 -180°; C6-C7-C8-F9 111°,0.000
2,O1-N2-C4-C5 -180°; C6-C7-C8-F9 0°,0.090

**COC(=O)[C@@H]1CC[C@@H](c2ccc(N)cc2)CC1**

conformer,shape,energy above the lowest (eV)
1,C1-O2-C3-O4 -1°; O2-C3-C5-C6 -81°; C7-C8-C9-C10 -115°; C11-C12-N13-H29 -27°; C3 on C5 equatorial; C9 on C8 equatorial,0.000
2,C1-O2-C3-O4 0°; O2-C3-C5-C6 60°; C7-C8-C9-C10 -120°; C11-C12-N13-H29 155°; C3 on C5 equatorial; C9 on C8 equatorial,0.027
3,C1-O2-C3-O4 1°; O2-C3-C5-C6 -173°; C7-C8-C9-C10 59°; C11-C12-N13-H29 -156°,0.262
4,C1-O2-C3-O4 1°; O2-C3-C5-C6 -168°; C7-C8-C9-C10 53°; C11-C12-N13-H29 -156°,0.283

**C(/CCOc1ccno1)=N/c1cccc2occc12**

conformer,shape,energy above the lowest (eV)
1,N10-C1-C2-C3 -84°; C1-C2-C3-O4 -179°; C2-C3-O4-C5 -78°; C3-O4-C5-C6 -2°; C1-N10-C11-C12 -80°,0.000
2,N10-C1-C2-C3 111°; C1-C2-C3-O4 -63°; C2-C3-O4-C5 -78°; C3-O4-C5-C6 -2°; C1-N10-C11-C12 -98°,0.002
3,N10-C1-C2-C3 83°; C1-C2-C3-O4 57°; C2-C3-O4-C5 -174°; C3-O4-C5-C6 0°; C1-N10-C11-C12 87°,0.035
4,N10-C1-C2-C3 -136°; C1-C2-C3-O4 63°; C2-C3-O4-C5 180°; C3-O4-C5-C6 1°; C1-N10-C11-C12 -104°,0.037
5,N10-C1-C2-C3 -112°; C1-C2-C3-O4 65°; C2-C3-O4-C5 -178°; C3-O4-C5-C6 -177°; C1-N10-C11-C12 -78°,0.046